Effects of one substituent, calculated (isolated molecules, 298.15 K, from a machine-learned potential, ±0.5 kcal/mol)

Deprotonation enthalpy

substituent: molecule, product, deprotonation enthalpy (kcal/mol)
nitro: O=[N+]([O-])C1CCN(C(F)(F)F)C1, O=[N+]([O-])[C-]1CCN(C(F)(F)F)C1, 345.0
formyl: O=CC1CCN(C(F)(F)F)C1, O=C[C-]1CCN(C(F)(F)F)C1, 353.3
carboxy: O=C(O)C1CCN(C(F)(F)F)C1, O=C(O)[C-]1CCN(C(F)(F)F)C1, 358.0
cyano: N#CC1CCN(C(F)(F)F)C1, N#C[C-]1CCN(C(F)(F)F)C1, 363.1
carbamoyl: NC(=O)C1CCN(C(F)(F)F)C1, NC(=O)[C-]1CCN(C(F)(F)F)C1, 365.3

Proton affinity

substituent: molecule, product, proton affinity (kcal/mol)
ethynyl: C#CCC(=S)C#C, C#CCC(=[SH+])C#C, 195.4
chloromethyl: C#CC(=S)CCCl, C#CC(=[SH+])CCCl, 197.5
4-chlorophenyl: C#CC(=S)Cc1ccc(Cl)cc1, C#CC(=[SH+])Cc1ccc(Cl)cc1, 200.0
methylthio: C#CC(=S)CSC, C#CC(=[SH+])CSC, 202.7
methoxycarbonyl: C#CC(=S)CC(=O)OC, C#CC(=[SH+])CC(=O)OC, 205.0